# Calculated isomers (gas phase, 298.15 K)

## C9H16O (±0.009 eV)

| isomer | ΔH relative to the lowest isomer listed (eV) |
| --- | --- |
| CC(C)(C)[C@@H]1O[C@H]1C1CC1 | 0.000 |
| CC(C)(C)[C@@H]1O[C@@H]1C1CC1 | 0.188 |

## C11H11N7OS (±0.04 eV)

| isomer | ΔH relative to the lowest isomer listed (eV) |
| --- | --- |
| OCn1nccc1CNc1nnc2nccc(S)c2n1 | 0.000 |
| CC(C)c1nnnc2ncc(SCc3nnno3)cc12 | 2.374 |

## C16H20ClNO2 (±0.04 eV)

| isomer | ΔH relative to the lowest isomer listed (eV) |
| --- | --- |
| O=C(c1cccnc1)[C@@H]1CCC[C@@H]2[C@H]1CCOC[C@@H]2Cl | 0.000 |
| COCc1ccc(Cl)c(C(=O)[C@@H]2CC[C@@H]3NCC[C@@H]32)c1 | 0.399 |
| C#Cc1c(Cl)ccc([C@@H](C)[C@@H]2CCCN[C@@H]2O)c1OC | 1.617 |

## C2H5NO (±0.009 eV)

| isomer | ΔH relative to the lowest isomer listed (eV) |
| --- | --- |
| CC(N)=O | 0.000 |
| CC(=N)O | 0.465 |
| NCC=O | 1.077 |
| N=CCO | 1.252 |
| N/C=C\O | 1.287 |
| C=NCO | 1.581 |
| O[C@@H]1CN1 | 1.928 |
| C/C=N/O | 2.214 |

## C7H8NO4P (±0.01 eV)

| isomer | ΔH relative to the lowest isomer listed (eV) |
| --- | --- |
| O=P(O)(O)O/C=C\c1ccncc1 | 0.000 |
| O=P(O)(O)O/C=C/c1ccncc1 | 0.010 |

## C12H12N4O6 (±0.014 eV)

| isomer | ΔH relative to the lowest isomer listed (eV) |
| --- | --- |
| C[C@@H]1Cc2oc(/C=N\O)nc2[C@@H](Oc2ccoc2[N+](=O)[O-])N1 | 0.000 |
| C[C@@H]1Cc2oc(/C=N/O)nc2[C@@H](Oc2ccoc2[N+](=O)[O-])N1 | 0.013 |
| C[C@@H]1Cc2oc(/C=N/O)nc2[C@H](Oc2ccoc2[N+](=O)[O-])N1 | 0.152 |
| C[C@@H]1Cc2oc(/C=N\O)nc2[C@H](Oc2ccoc2[N+](=O)[O-])N1 | 0.212 |